# Bond lengths and angles of CC(C)(C)c1ncncc1NC(=O)[C@@H]1N[C@@H]2SOC[C@@H]2S1 (calculated, isolated molecules, atoms numbered as in the SMILES, hydrogens last)

bond: length (Å)
C1-C2: 1.537
C2-C3: 1.536
C2-C4: 1.529
C2-C5: 1.529
C5:N6: 1.335
N6:C7: 1.330
C7:N8: 1.327
N8:C9: 1.333
C9:C10: 1.395
C10-N11: 1.405
N11-C12: 1.352
C12=O13: 1.219
C12-C14: 1.542
C14-N15: 1.452
N15-C16: 1.440
C16-S17: 1.856
S17-O18: 1.675
O18-C19: 1.421
C19-C20: 1.520
C20-S21: 1.825
C10:C5: 1.409
S21-C14: 1.812
C20-C16: 1.543

angle: value (degrees)
C1-C2-C3: 111.2
C1-C2-C4: 107.2
C1-C2-C5: 110.0
C3-C2-C4: 107.1
C3-C2-C5: 111.2
C4-C2-C5: 110.0
C2-C5-N6: 116.3
C2-C5-C10: 124.6
N6-C5-C10: 119.0
C5-N6-C7: 118.5
N6-C7-N8: 126.8
C7-N8-C9: 115.6
N8-C9-C10: 122.4
C9-C10-N11: 121.1